# Computed enthalpies of isomers (isolated molecules, 298.15 K)

## C8H10F3NO2 (±0.01 eV)

isomer	enthalpy above the lowest of these (eV)
CC(=O)N/C=C\[C@H]1C[C@H]1OC(F)(F)F	0.114
CC(=O)N/C=C/[C@H]1C[C@H]1OC(F)(F)F	0.098
CC(=O)N/C=C/[C@H]1C[C@@H]1OC(F)(F)F	0.068
CC(=O)N/C=C\[C@H]1C[C@@H]1OC(F)(F)F	0.000

## C10H20N4OS (±0.03 eV)

isomer	enthalpy above the lowest of these (eV)
N[C@H]1CCSC[C@@H](N)[C@H]1NC(=O)NC1CC1	0.921
C[C@]1(NC(=O)N[C@@H]2CCNCN2)CCSC1	0.000

## C8H9F2NO (±0.01 eV)

isomer	enthalpy above the lowest of these (eV)
C/N=C(/Cc1ccco1)C(F)F	0.172
C/N=C(\Cc1ccco1)C(F)F	0.000

## C8H19BN2O4S (±0.011 eV)

isomer	enthalpy above the lowest of these (eV)
CN(CN)[C@H]1C[C@H](S(C)(=O)=O)C[C@@H]1B(O)O	0.206
CN(CN)[C@H]1C[C@@H](S(C)(=O)=O)C[C@@H]1B(O)O	0.155
CN(CN)[C@H]1C[C@@H](S(C)(=O)=O)C[C@H]1B(O)O	0.035
CN(CN)[C@H]1C[C@H](S(C)(=O)=O)C[C@H]1B(O)O	0.000

## C5H11BrS (±0.014 eV)

isomer	enthalpy above the lowest of these (eV)
CSCCCCBr	0.162
CCC[C@H](Br)SC	0.104
CS[C@H](C)CCBr	0.089
CC[C@H](Br)CSC	0.075
CSCC[C@H](C)Br	0.037
CSC(C)(C)CBr	0.000

## C13H19NO (±0.03 eV)

isomer	enthalpy above the lowest of these (eV)
C#C[C@H]1[C@H]2C[C@@H](C)[C@H]2CC[C@@H]1NC(C)=O	1.306
CN(C)[C@H](CC=O)CCc1ccccc1	0.442
CN(C)[C@H]1CO[C@H](Cc2ccccc2)C1	0.397
c1ccc(N[C@H]2CCCCCCO2)cc1	0.122
COC[C@@H]1CC[C@@H](c2ccncc2)CC1	0.000